Bonds broken and formed, computed (isolated molecules, 298.15 K, bond dissociation enthalpies in kcal/mol, ±0.4 kcal/mol)

CN=C(C)CN + methane (C) → ethane (CC) + CN=CCN: ΔH 5.6 kcal/mol
  broken: C-C in CN=C(C)CN 87.7, C-H in methane (C) 104.7
  formed: C-C in ethane (CC) 90.0, C-H in CN=CCN 96.8